# Conformers (computed, gas phase, atoms numbered as in the SMILES, hydrogens last, ±0.1 kcal/mol)

## CS/C=C\C=N\NC(C)=O

conformer: shape | relative energy (kcal/mol)
1: C1-S2-C3-C4 157°; C3-C4-C5-N6 177°; C5-N6-N7-C8 179°; N6-N7-C8-C9 0° | 0.00
2: C1-S2-C3-C4 179°; C3-C4-C5-N6 180°; C5-N6-N7-C8 -180°; N6-N7-C8-C9 0° | 0.07
3: C1-S2-C3-C4 -178°; C3-C4-C5-N6 180°; C5-N6-N7-C8 -4°; N6-N7-C8-C9 -177° | 2.50

## CS/C=C/C=N/OC(C)=O

1: C1-S2-C3-C4 179°; C3-C4-C5-N6 -180°; C5-N6-O7-C8 -179°; N6-O7-C8-C9 0° | 0.00
2: C1-S2-C3-C4 165°; C3-C4-C5-N6 -180°; C5-N6-O7-C8 -179°; N6-O7-C8-C9 0° | 0.02
3: C1-S2-C3-C4 180°; C3-C4-C5-N6 -180°; C5-N6-O7-C8 -180°; N6-O7-C8-C9 180° | 0.49
4: C1-S2-C3-C4 180°; C3-C4-C5-N6 180°; C5-N6-O7-C8 179°; N6-O7-C8-C9 179° | 0.72
5: C1-S2-C3-C4 179°; C3-C4-C5-N6 0°; C5-N6-O7-C8 180°; N6-O7-C8-C9 -180° | 2.52

## CS/C=C\C=N/OC(C)=O

1: C1-S2-C3-C4 163°; C3-C4-C5-N6 174°; C5-N6-O7-C8 179°; N6-O7-C8-C9 0° | 0.00
2: C1-S2-C3-C4 -177°; C3-C4-C5-N6 -178°; C5-N6-O7-C8 180°; N6-O7-C8-C9 0° | 0.03
3: C1-S2-C3-C4 -179°; C3-C4-C5-N6 -180°; C5-N6-O7-C8 -178°; N6-O7-C8-C9 -179° | 1.08

## CS/C=C\C=N\OC(C)=O

1: C1-S2-C3-C4 -161°; C3-C4-C5-N6 -176°; C5-N6-O7-C8 -180°; N6-O7-C8-C9 1° | 0.00
2: C1-S2-C3-C4 -179°; C3-C4-C5-N6 -179°; C5-N6-O7-C8 180°; N6-O7-C8-C9 0° | 0.04
3: C1-S2-C3-C4 -164°; C3-C4-C5-N6 -178°; C5-N6-O7-C8 175°; N6-O7-C8-C9 176° | 0.25
4: C1-S2-C3-C4 -179°; C3-C4-C5-N6 180°; C5-N6-O7-C8 180°; N6-O7-C8-C9 -180° | 0.27
5: C1-S2-C3-C4 178°; C3-C4-C5-N6 179°; C5-N6-O7-C8 177°; N6-O7-C8-C9 178° | 0.50

## CS/C=C/C=N/P(C)C

1: C1-S2-C3-C4 -180°; C3-C4-C5-N6 179°; C5-N6-P7-C8 130° | 0.00
2: C1-S2-C3-C4 168°; C3-C4-C5-N6 180°; C5-N6-P7-C8 -130° | 0.04
3: C1-S2-C3-C4 169°; C3-C4-C5-N6 179°; C5-N6-P7-C8 78° | 0.66
4: C1-S2-C3-C4 180°; C3-C4-C5-N6 0°; C5-N6-P7-C8 130° | 1.70

## CS/C=C/C=N\P(C)C

1: C1-S2-C3-C4 -1°; C3-C4-C5-N6 177°; C5-N6-P7-C8 -178° | 0.00
2: C1-S2-C3-C4 -175°; C3-C4-C5-N6 177°; C5-N6-P7-C8 -76° | 2.21
3: C1-S2-C3-C4 175°; C3-C4-C5-N6 176°; C5-N6-P7-C8 -76° | 2.22
4: C1-S2-C3-C4 -178°; C3-C4-C5-N6 180°; C5-N6-P7-C8 122° | 2.94